Proton affinities of COC1COC(C(N)=O)C1, computed (isolated molecules, 298.15 K, ±0.5 kcal/mol)

ion formed: atom, proton affinity (kcal/mol)
- COC1COC(C(N)=[OH+])C1: O, 220.6